Computed heats of reaction (gas phase, 298.15 K, ±0.6 kcal/mol)

reaction	ΔH (kcal/mol)
CSCSCC1CC1 + OO -> CSCS(=O)CC1CC1 + O	-50.9
CSCSCC1CC1 + [H][H] -> CSCSCC(C)C	-37.3
CSCSCC1CC1 + ClCl -> CSCSCC1(Cl)CC1 + Cl	-29.2
CSCSCC1CC1 + ClCl -> ClCSCSCC1CC1 + Cl	-27.9
CSCSCCN + OO -> CSCS(=O)CCN + O	-50.4
CSCSCCN + OO -> CS(=O)CSCCN + O	-51.6
CSCSCCN + C -> CCSCSC + CN	5.4
CSCSCCN + ClCl -> CSCSC(Cl)CN + Cl	-29.6
CSCSCCO -> C=CSCSC + O	10.1
CSCSCCO + C -> CCSCSC + CO	7.1
CSCSCCO + ClCl -> CSC(Cl)SCCO + Cl	-25.9
CSCSCCO + OO -> CSCS(=O)CCO + O	-51.8
CSCSCF + ClCl -> CSC(Cl)SCF + Cl	-25.8
CSCSCF + OO -> CS(=O)CSCF + O	-51.6
CSCSCF + OO -> CSCS(=O)CF + O	-46.9
CSCSCF + ClCl -> FCSCSCCl + Cl	-25.9
CSCSCN(C)C + ClCl -> CSCSC(Cl)N(C)C + Cl	-30.5
CSCSCN(C)C + OO -> CN(C)CSCS(C)=O + O	-51.6
CSCSCN(C)C + ClCl -> CN(C)CSCSCCl + Cl	-26.7
CSCSCN(C)C + OO -> CSCS(=O)CN(C)C + O	-48.4
CSCSCOC(C)=O + C -> CC + CSCSCOC=O	11.0
CSCSCOC(C)=O + ClCl -> CSC(Cl)SCOC(C)=O + Cl	-26.1
CSCSCOC(C)=O + ClCl -> CSCSC(Cl)OC(C)=O + Cl	-26.3
CSCSCOC(C)=O + O -> CC(=O)O + CSCSCO	1.6